## Isomers (computed, isolated molecules, 298.15 K)

### C13H20 (±0.02 eV)

isomer: relative enthalpy (eV)
- CCCCCCCc1ccccc1: 0.158
- CC(C)(C)CCCc1ccccc1: 0.008
- CCC[C@H](C)CCc1ccccc1: 0.123
- CC(C)CCCCc1ccccc1: 0.104
- Cc1ccc(CCCC(C)C)cc1: 0.000

### C10H11F3N2O2S (±0.012 eV)

- O[C@H](OC(F)(F)F)c1cnc2c(c1)[C@@H](S)CCN2: 0.000
- O[C@H](OC(F)(F)F)c1cnc2c(c1)[C@H](S)CCN2: 0.001

### C12H9F3N6O3 (±0.04 eV)

- O=C(C/N=C/c1cnon1)Nc1cnnc(/C=C/OC(F)(F)F)c1: 1.126
- O=[N+]([O-])c1ccc(CO[C@H]2CN(C(F)(F)F)c3cnnnc32)nc1: 2.426
- O=C(Oc1ccncc1)c1cnnn1/C=N/[C@]1(OC(F)(F)F)CN1: 0.000

### C7H8O3 (±0.009 eV)

- COC(=O)C1=C[C@H]1[C@@H]1CO1: 0.000
- COC(=O)C1=C[C@H]1[C@H]1CO1: 0.023

### C12H14O2S (±0.03 eV)

- C=C[C@H](C[C@@H](C=C)c1cccs1)C(=O)O: 0.000
- C=C[C@H](OC/C=C\S)Oc1ccccc1: 1.119
- C=C(CO/C=C\Oc1ccccc1)SC: 1.410

### C3H7NO (±0.007 eV)

- C/N=C\CO: 0.309
- C/N=C/CO: 0.000